Isomers, computed (isolated molecules, 298.15 K)

**C8H11BrF3N3O3S (±1.2 kJ/mol)**

| isomer | relative enthalpy (kJ/mol) |
| --- | --- |
| NN(C(F)(F)F)[C@]12SCN[C@@H](Br)[C@H]1CO[C@H]2C(=O)O | 0.0 |
| NN(C(F)(F)F)[C@]12SCN[C@H](Br)[C@@H]1CO[C@H]2C(=O)O | 27.4 |
| NN(C(F)(F)F)[C@]12SCN[C@H](Br)[C@H]1CO[C@@H]2C(=O)O | 3.4 |
| NN(C(F)(F)F)[C@]12SCN[C@H](Br)[C@@H]1CO[C@@H]2C(=O)O | 25.9 |

**C10H12F2 (±2 kJ/mol)**

| isomer | relative enthalpy (kJ/mol) |
| --- | --- |
| CC(C)c1cccc(C(F)F)c1 | 2.2 |
| CC[C@H](c1ccccc1)C(F)F | 0.0 |
| CC(C)c1ccc(C(F)F)cc1 | 2.2 |
| CC(C)c1ccccc1C(F)F | 6.6 |

**C6H10O4 (±1.9 kJ/mol)**

| isomer | relative enthalpy (kJ/mol) |
| --- | --- |
| O=C(O)CCCCC(=O)O | 0.0 |
| CCOC(=O)OC[C@H]1CO1 | 221.6 |
| COC(=O)C1(C)OCCO1 | 169.3 |
| O=CCOC(=O)CCCO | 150.1 |
| CC(=O)CC(=O)OCCO | 113.3 |

**C8H13O4P (±2 kJ/mol)**

| isomer | relative enthalpy (kJ/mol) |
| --- | --- |
| CP(C)C(=O)CCC(=O)CC(=O)O | 120.9 |
| CCc1ccc(P(=O)(OC)OC)o1 | 0.0 |
| CP(C)[C@H]1C(=O)OC[C@@H]1CC(=O)O | 68.1 |
| CP(C)CC(=O)C(=O)CCC(=O)O | 119.6 |
| COC(=O)/C(O)=C/C(=O)CP(C)C | 168.6 |

**C10H20N2O2 (±1 kJ/mol)**

| isomer | relative enthalpy (kJ/mol) |
| --- | --- |
| NC[C@H](CO)N1COC[C@H]2CCC[C@@H]21 | 8.5 |
| NC[C@H](CO)N1COC[C@H]2CCC[C@H]21 | 0.0 |
| NC[C@H](CO)N1COC[C@@H]2CCC[C@H]21 | 14.3 |

**C3H3N3OS (±0.8 kJ/mol)**

| isomer | relative enthalpy (kJ/mol) |
| --- | --- |
| O/N=C\c1ncns1 | 0.0 |
| O/N=C/c1ncns1 | 4.5 |

**C9H13NO2S (±1 kJ/mol)**

| isomer | relative enthalpy (kJ/mol) |
| --- | --- |
| C[S@](=O)C[C@H](CO)c1ccncc1 | 0.0 |
| C[S@](=O)C[C@@H](CO)c1ccncc1 | 3.8 |

**C11H17BF3N3O2S2 (±1.3 kJ/mol)**

| isomer | relative enthalpy (kJ/mol) |
| --- | --- |
| OB(O)[C@H]1C[C@@H](SC[C@H](Sc2ncc[nH]2)C(F)(F)F)CCN1 | 0.0 |
| OB(O)[C@H]1C[C@@H](SC[C@@H](Sc2ncc[nH]2)C(F)(F)F)CCN1 | 21.2 |
| OB(O)[C@H]1C[C@H](SC[C@H](Sc2ncc[nH]2)C(F)(F)F)CCN1 | 30.8 |
| OB(O)[C@H]1C[C@H](SC[C@@H](Sc2ncc[nH]2)C(F)(F)F)CCN1 | 18.1 |